One bond to hydrogen stretched or pressed: calculated positions (pm) and forces (nN, ±0.014); atoms in the order of the SMILES, hydrogens last

molecule	bond	relaxed length (pm)	length (pm)	force on H, away from its neighbour (nN)	energy above the relaxed shape (zJ)
COC(CC(=O)O)OC	C3–H13	109.3	131.1	-6.191	83

# COC(CC(=O)O)OC

C1: at (-197.6, 125.1, 43.9); force (-0.040, 0.040, 0.164)
O2: at (-93.6, 30.4, 61.5); force (0.073, 0.014, -0.622)
C3: at (-6.7, 25.5, -47.9); force (-2.782, -0.064, -4.255)
C4: at (76.5, -99.9, -29.8); force (-0.197, 0.019, -0.319)
C5: at (-5.7, -222.9, -57.0); force (-0.084, -0.017, -0.069)
O6: at (-101.3, -228.6, -129.7); force (0.013, -0.091, 0.025)
O7: at (42.9, -330.6, 7.7); force (0.032, -0.021, 0.035)
O8: at (70.2, 142.0, -60.9); force (-0.342, -0.205, -0.248)
C9: at (155.5, 169.2, 49.1); force (0.033, -0.041, 0.054)
H10: at (-261.1, 118.7, 131.8); force (0.028, 0.000, -0.004)
H11: at (-256.2, 101.3, -45.0); force (0.029, -0.041, -0.042)
H12: at (-157.7, 226.1, 34.8); force (0.012, 0.016, -0.020)
H13: at (-75.1, 18.6, -159.5); force (3.259, 0.303, 5.255)
H14: at (117.5, -105.6, 70.8); force (-0.026, 0.032, 0.027)
H15: at (159.5, -99.4, -100.7); force (-0.001, 0.019, 0.005)
H16: at (-13.1, -405.0, -17.9); force (0.008, 0.027, 0.000)
H17: at (101.5, 163.2, 143.6); force (-0.002, 0.008, 0.005)
H18: at (192.6, 270.2, 34.8); force (-0.012, 0.005, -0.003)
H19: at (240.4, 100.6, 51.7); force (-0.001, -0.006, 0.010)